Geometry (computed, isolated molecules, Å, at the energy minimum)

**FC(F)(F)COCOCc1ccco1, C8H9F3O3**

Rotational constants (GHz): 1.792, 0.277, 0.266

23
FC(F)(F)COCOCc1ccco1 C8H9F3O3
H -0.5914 -1.0427 -0.6686
F 3.9009 -0.8479 -1.3795
C -1.8433 0.5180 -0.0273
O -2.7754 0.9054 0.8893
F 3.7010 -2.9031 -0.7567
H 1.6462 -2.1499 0.5917
C -1.7641 1.4325 -1.0280
F 2.1586 -1.9766 -1.9484
H -2.9342 3.3449 -1.2801
O 1.6689 -0.1431 0.0661
C -3.2894 2.0839 0.4529
H -1.8197 -1.5353 0.5150
O -0.2128 -0.6639 1.3396
C -2.7138 2.4572 -0.7154
C 2.3367 -1.3521 0.3145
H -1.1064 1.3783 -1.8777
H -4.0468 2.5244 1.0740
H 0.4667 1.2266 0.8630
C -1.1220 -0.7489 0.2379
C 0.8313 0.2357 1.1310
C 3.0295 -1.7630 -0.9594
H 1.3856 0.2614 2.0704
H 3.0939 -1.2419 1.0956

**Cc1c[nH]c(NC(=O)c2nc(C)no2)n1, C8H9N5O2**

Rotational constants (GHz): 1.917, 0.258, 0.228

24
Cc1c[nH]c(NC(=O)c2nc(C)no2)n1 C8H9N5O2
C -0.3979 0.0790 -1.3609
O -0.7097 1.8832 -2.9501
C 0.7357 -3.5378 3.2559
C -0.0662 5.0026 -1.3302
N -0.0331 -0.1298 -0.0767
C 0.0578 -1.3794 0.5212
H 0.1005 -3.1455 4.0485
N -0.6237 3.2802 -2.9767
C 0.3808 -2.9248 1.9481
C -0.2756 3.5993 -1.7590
N -0.1211 2.5161 -0.9211
H 0.6155 -4.6183 3.2182
C -0.0144 -3.5399 0.7936
H -0.1641 -4.5738 0.5443
N 0.4231 -1.5543 1.7641
H -0.7670 5.2570 -0.5381
H -0.5139 -2.5749 -1.0879
O -0.6957 -0.7860 -2.1645
N -0.2217 -2.5293 -0.1253
C -0.3993 1.5286 -1.7119
H 1.7684 -3.3139 3.5190
H 0.9419 5.1217 -0.9395
H 0.1910 0.6671 0.5006
H -0.2114 5.6726 -2.1717

**Cl[C@@H]1COCCC[C@@H]1/C=N/c1cc[nH]c1, C11H15ClN2O**

Rotational constants (GHz): 1.153, 0.253, 0.221

30
Cl[C@@H]1COCCC[C@@H]1/C=N/c1cc[nH]c1 C11H15ClN2O
C 0.8318 2.8378 1.4853
N -0.3480 -1.4558 -0.4628
H -0.8104 4.6876 -0.6023
C -0.0425 -2.8185 -0.5734
C 0.3473 0.8438 -0.0513
H -2.4123 2.7927 -0.8375
C -0.9722 -3.7388 -1.0009
H -0.9176 2.5669 -1.7278
H -0.8194 -5.8240 -1.2684
O 0.6241 3.6445 0.3489
H 2.2158 1.2718 0.9181
C 1.1655 -3.5327 -0.2964
N -0.3756 -4.9677 -0.9992
H -1.3166 3.9832 0.9367
H 2.0956 -3.1386 0.0735
C -0.7515 3.7940 0.0172
C 0.9205 -4.8528 -0.5708
C 0.5808 -0.6369 -0.1771
H 1.6647 3.2586 2.0479
H 0.8201 1.3003 -0.9308
H 1.6154 -0.9621 -0.0267
H -0.0512 2.8535 2.1287
H 1.5572 -5.7151 -0.4895
C -1.3418 2.6058 -0.7215
C -1.1235 1.2524 -0.0496
Cl 0.8748 0.4188 2.6187
C 1.1540 1.3876 1.1270
H -1.5104 1.2494 0.9733
H -1.6808 0.4887 -0.5883
H -1.9939 -3.5944 -1.3010

**Cl[C@@H]1COCCC[C@H]1/C=N/c1cc[nH]c1, C11H15ClN2O**

Rotational constants (GHz): 1.033, 0.266, 0.250

30
Cl[C@@H]1COCCC[C@H]1/C=N/c1cc[nH]c1 C11H15ClN2O
C -1.7256 -1.1682 -1.2033
H -1.0534 -1.4292 -3.3055
H -3.3581 -1.0582 0.3527
C -3.9027 -1.3846 -1.7280
C 0.6426 1.9747 1.2174
C 0.8568 -0.5707 1.4137
H 1.8720 -1.6470 -0.1326
C 1.9448 2.4954 0.6147
H 1.7605 0.8846 2.7219
H -1.3420 -0.6786 1.2854
H 0.8946 -1.3524 2.1788
Cl 3.4847 -1.2214 1.5074
C -3.0537 -1.1781 -0.6720
H -4.9744 -1.4613 -1.7603
H 1.7286 3.0648 -0.2963
N -3.1508 -1.4972 -2.8674
H 0.1804 2.8017 1.7592
C -0.4371 -0.7633 0.6733
H -0.0569 1.7043 0.4236
C 2.0596 -0.7848 0.5020
C -1.8263 -1.3699 -2.5611
H 1.5721 0.6458 -1.0088
H 2.4404 3.1629 1.3182
H 0.0167 0.7471 2.8712
H 3.2481 0.0745 -1.0463
N -0.4845 -0.9965 -0.5776
H -3.5169 -1.6575 -3.7854
O 2.9068 1.4948 0.3447
C 2.4369 0.3888 -0.3906
C 0.8369 0.7795 2.1510

**Cl[C@@H]1COCCC[C@H]1/C=N\c1cc[nH]c1, C11H15ClN2O**

Rotational constants (GHz): 0.855, 0.337, 0.289

30
Cl[C@@H]1COCCC[C@H]1/C=N\c1cc[nH]c1 C11H15ClN2O
C 2.3602 -1.3639 -0.8839
C -2.7399 -0.4321 -0.7639
C -2.4495 0.8904 -0.5089
H -2.3179 -1.1136 -1.4806
C 0.4405 0.3193 -0.5088
Cl 0.4112 -1.2317 -2.7282
H 3.3651 -1.5749 1.6950
H 0.3442 2.1295 -1.7586
N -3.7775 -0.7889 0.0602
C 1.7419 -0.1500 1.6413
H -3.3953 2.3337 0.9080
H -0.2761 -0.4186 -0.1483
H 1.0570 -0.9994 1.6789
N -1.5322 1.7247 -1.1761
H 1.8046 0.2337 2.6609
C 1.1574 0.9160 0.7163
H 2.8575 -1.8987 -1.6913
C 1.3851 -0.3634 -1.4883
H 3.8804 0.1122 1.5921
C -4.1477 0.2759 0.8326
H 0.4101 1.4921 1.2635
O 3.3506 -0.6694 -0.1603
H 1.9338 1.6168 0.3988
H 1.8332 -2.0958 -0.2650
H -4.2158 -1.6891 0.0717
C -3.3516 1.3420 0.4943
H -4.9422 0.1933 1.5519
H 1.9663 0.3781 -2.0363
C -0.2937 1.4363 -1.2070
C 3.1404 -0.6045 1.2402

**C=C(Br)/C=C\CCl, C5H6BrCl**

Rotational constants (GHz): 4.619, 0.511, 0.481

13
C=C(Br)/C=C\CCl C5H6BrCl
H -1.6191 -0.4007 -2.3279
C -1.1380 0.6423 -0.5595
H 0.1759 -0.3573 -1.8358
C -0.1873 1.1294 0.4417
C 0.7611 0.3896 1.0312
C 0.9666 -1.0680 0.8241
C -0.8527 -0.0879 -1.6361
Br -2.9322 1.1845 -0.2350
H 1.2193 -1.5667 1.7541
Cl 2.3592 -1.3667 -0.2778
H 1.4315 0.8751 1.7284
H -0.2889 2.1696 0.7242
H 0.1049 -1.5430 0.3684